## Enthalpies of isomers, computed (gas phase, 298.15 K)

### C14H11BrN2 (±0.7 kcal/mol)

isomer: ΔH relative to the lowest isomer listed (kcal/mol)
N#Cc1ccc(C[C@H](Br)c2ccncc2)cc1: 17.6
Brc1nc2ccc(Cc3ccccc3)cc2[nH]1: 5.7
Brc1ccc2nc(Cc3ccccc3)[nH]c2c1: 0.0

### C16H15NO (±0.3 kcal/mol)

NC(=O)c1cccc(/C=C/Cc2ccccc2)c1: 0.1
NC(=O)c1cccc(/C=C\Cc2ccccc2)c1: 0.0